## Conformers (calculated, isolated molecules, atoms numbered as in the SMILES, hydrogens last, ±0.1 kcal/mol)

### CN[C@H]1CNC[C@]2(CNC3CCCCCC3)[C@@H]1[C@H]1CNCN[C@H]12

conformer: shape | relative energy (kcal/mol)
- 1: C1-N2-C3-C4 173°; C6-C7-C8-N9 68°; C7-C8-N9-C10 -179°; C8-N9-C10-C11 -155°; hydrogen bond N9-H···N22 2.20 Å | 0.00
- 2: C1-N2-C3-C4 172°; C6-C7-C8-N9 66°; C7-C8-N9-C10 -178°; C8-N9-C10-C11 64°; hydrogen bond N9-H···N22 2.24 Å | 0.99
- 3: C1-N2-C3-C4 -79°; C6-C7-C8-N9 68°; C7-C8-N9-C10 -172°; C8-N9-C10-C11 -66°; hydrogen bond N9-H···N22 2.24 Å | 2.74
- 4: C1-N2-C3-C4 64°; C6-C7-C8-N9 35°; C7-C8-N9-C10 62°; C8-N9-C10-C11 -155° | 3.19

### CN[C@H]1CNCC[C@@H]1Cc1cc(C(N)=O)nnn1

- 1: C1-N2-C3-C4 69°; C7-C8-C9-C10 65°; C8-C9-C10-C11 -113°; C11-C12-C13-N14 -179°; C12-C13-N14-H35 0°; N2 on C3 equatorial; C9 on C8 equatorial | 0.00
- 2: C1-N2-C3-C4 78°; C7-C8-C9-C10 65°; C8-C9-C10-C11 -102°; C11-C12-C13-N14 -180°; C12-C13-N14-H35 -180°; N2 on C3 axial; C9 on C8 axial | 1.07
- 3: C1-N2-C3-C4 79°; C7-C8-C9-C10 173°; C8-C9-C10-C11 103°; C11-C12-C13-N14 179°; C12-C13-N14-H35 0°; N2 on C3 axial; C9 on C8 axial | 1.09
- 4: C1-N2-C3-C4 -77°; C7-C8-C9-C10 65°; C8-C9-C10-C11 -107°; C11-C12-C13-N14 179°; C12-C13-N14-H35 -180°; N2 on C3 equatorial; C9 on C8 equatorial | 1.31
- 5: C1-N2-C3-C4 75°; C7-C8-C9-C10 -178°; C8-C9-C10-C11 -82°; C11-C12-C13-N14 178°; C12-C13-N14-H35 180° | 2.69

### CN[C@H]1CNCCC[C@@H]1NS(=O)(=O)[C@H]1CCCS1

- 1: C1-N2-C3-C4 131°; C8-C9-N10-S11 143°; C9-N10-S11-O12 180°; N10-S11-C14-C15 -168° | 0.00
- 2: C1-N2-C3-C4 65°; C8-C9-N10-S11 144°; C9-N10-S11-O12 145°; N10-S11-C14-C15 -62°; hydrogen bond N5-H···N2 2.27 Å | 0.08
- 3: C1-N2-C3-C4 69°; C8-C9-N10-S11 87°; C9-N10-S11-O12 -12°; N10-S11-C14-C15 -66° | 0.11
- 4: C1-N2-C3-C4 -60°; C8-C9-N10-S11 77°; C9-N10-S11-O12 2°; N10-S11-C14-C15 -173°; hydrogen bond N10-H···N2 2.16 Å | 0.25
- 5: C1-N2-C3-C4 73°; C8-C9-N10-S11 95°; C9-N10-S11-O12 -29°; N10-S11-C14-C15 -171°; hydrogen bond N10-H···N2 2.06 Å | 0.70

### CN[C@H]1CNCCCN1

conformer: shape; relative energy (kcal/mol)
- 1: C1-N2-C3-C4 166°; 0.00
- 2: C1-N2-C3-C4 169°; 0.11
- 3: C1-N2-C3-C4 162°; 0.58
- 4: C1-N2-C3-C4 170°; 1.14
- 5: C1-N2-C3-C4 -52°; 1.63

### CN[C@H]1CNCN[C@H]1/C=N/O

conformer: shape | relative energy (kcal/mol)
- 1: C1-N2-C3-C4 51°; N7-C8-C9-N10 137°; C9-N10-O11-H25 180°; N2 on C3 axial; C9 on C8 equatorial; hydrogen bond N2-H···N10 2.29 Å | 0.00
- 2: C1-N2-C3-C4 176°; N7-C8-C9-N10 127°; C9-N10-O11-H25 178°; N2 on C3 equatorial; C9 on C8 axial; hydrogen bond N2-H···N10 2.28 Å | 0.41
- 3: C1-N2-C3-C4 49°; N7-C8-C9-N10 -144°; C9-N10-O11-H25 -178°; N2 on C3 axial; C9 on C8 equatorial | 1.71
- 4: C1-N2-C3-C4 164°; N7-C8-C9-N10 11°; C9-N10-O11-H25 178°; N2 on C3 axial; C9 on C8 equatorial | 1.73
- 5: C1-N2-C3-C4 80°; N7-C8-C9-N10 -123°; C9-N10-O11-H25 -179°; N2 on C3 equatorial; C9 on C8 axial | 1.78

### CN[C@H]1CNCN[C@@H]1/C=N\O

- 1: C1-N2-C3-C4 159°; N7-C8-C9-N10 160°; C9-N10-O11-H25 -178°; N2 on C3 axial; C9 on C8 axial | 0.00
- 2: C1-N2-C3-C4 160°; N7-C8-C9-N10 64°; C9-N10-O11-H25 178°; N2 on C3 axial; C9 on C8 axial; hydrogen bond N7-H···O11 2.29 Å | 0.09
- 3: C1-N2-C3-C4 66°; N7-C8-C9-N10 -59°; C9-N10-O11-H25 178°; N2 on C3 equatorial; C9 on C8 equatorial; hydrogen bond N7-H···O11 2.21 Å | 0.41
- 4: C1-N2-C3-C4 56°; N7-C8-C9-N10 136°; C9-N10-O11-H25 -179°; N2 on C3 equatorial; C9 on C8 equatorial | 1.36
- 5: C1-N2-C3-C4 91°; N7-C8-C9-N10 66°; C9-N10-O11-H25 178°; N2 on C3 axial; C9 on C8 axial | 1.45